One bond to hydrogen stretched or pressed: calculated positions (Å) and forces (kcal/mol/Å, ±0.2); atoms in the order of the SMILES, hydrogens last

molecule,bond,relaxed length (Å),length (Å),"force on H, away from its neighbour (kcal/mol/Å)",energy above the relaxed shape (kcal/mol)
C=C[C@@H](O/C=C\N(C)C)S(C)(=O)=O,C8–H21,1.089,1.002,86.2,3.5

**C=C[C@@H](O/C=C\N(C)C)S(C)(=O)=O**

atom x y z Fx Fy Fz
C1 -1.167 2.190 1.131 -0.2 0.1 0.1
C2 -1.410 1.074 1.815 -0.1 0.3 -0.4
C3 -0.821 -0.255 1.472 0.1 0.2 0.5
O4 0.024 -0.173 0.363 0.2 -0.3 -0.4
C5 0.111 -1.344 -0.383 0.1 0.6 0.0
C6 0.349 -1.378 -1.700 -0.1 -0.7 -0.1
N7 0.575 -0.374 -2.629 -0.2 -1.2 1.8
C8 0.275 0.994 -2.258 -24.5 -47.6 61.0
C9 0.132 -0.701 -3.972 -0.5 1.1 -0.2
S10 0.094 -0.910 2.906 -0.5 0.0 0.1
C11 1.452 0.203 3.061 -0.1 -0.3 0.1
O12 0.610 -2.199 2.542 0.1 -0.2 0.1
O13 -0.762 -0.779 4.051 0.3 0.0 -0.1
H14 -0.520 2.188 0.268 0.1 0.0 0.0
H15 -1.625 3.123 1.424 0.1 -0.2 0.0
H16 -2.058 1.075 2.681 0.0 -0.1 0.2
H17 -1.609 -1.005 1.333 -0.2 -0.2 -0.2
H18 0.080 -2.261 0.186 -0.1 -0.2 0.0
H19 0.438 -2.376 -2.109 0.1 -0.1 0.1
H20 0.815 1.260 -1.355 -0.8 -1.1 0.6
H21 0.575 1.595 -3.001 25.8 51.3 -64.3
H22 -0.797 1.157 -2.087 -0.2 -1.1 1.3
H23 0.448 -1.710 -4.227 0.3 -0.4 -0.2
H24 -0.959 -0.640 -4.079 0.3 -0.1 0.1
H25 0.587 -0.008 -4.678 -0.1 -0.3 0.0
H26 2.027 0.180 2.141 0.1 0.1 -0.2
H27 2.040 -0.175 3.894 0.1 -0.1 0.1
H28 1.075 1.198 3.274 0.0 0.3 0.0